**Isomers, calculated (isolated molecules, 298.15 K)**

C6H10F2O2S (±0.5 kcal/mol)

| isomer | ΔH relative to the lowest isomer listed (kcal/mol) |
| --- | --- |
| C[S@@](=O)C[C@@H](CC=O)C(F)F | 6.8 |
| CO[C@@H]1C[C@@](S)(C(F)F)CO1 | 0.0 |

C10H17BrN2 (±0.2 kcal/mol)

| isomer | ΔH relative to the lowest isomer listed (kcal/mol) |
| --- | --- |
| Br[C@@]12CC[C@@H]3NCCCC[C@H]3[C@H]1N2 | 41.8 |
| Br[C@@]12CC[C@@H]3NCCCC[C@@H]3[C@H]1N2 | 40.8 |
| Br[C@@]12CC[C@@H]3NCCCC[C@H]3[C@@H]1N2 | 2.2 |
| Br[C@@]12CC[C@@H]3NCCCC[C@@H]3[C@@H]1N2 | 0.0 |

C5H9BO5 (±0.2 kcal/mol)

| isomer | ΔH relative to the lowest isomer listed (kcal/mol) |
| --- | --- |
| O=C(/C=C\B(O)O)OCCO | 0.9 |
| O=C(/C=C/B(O)O)OCCO | 0.0 |

C15H20O3S2 (±0.9 kcal/mol)

| isomer | ΔH relative to the lowest isomer listed (kcal/mol) |
| --- | --- |
| CO[C@@H](C(C)(C)C)S(=O)(=O)c1ccc(C)c2ccsc12 | 15.0 |
| CC[C@@H](Sc1ccccc1C)[C@@H]1CCO[C@@H](C(=O)O)S1 | 0.0 |